# Geometry, calculated (gas phase, Å, at the energy minimum)

33
C15H15NO2
H 2.5614 1.6660 -0.4632
H -1.9064 2.2830 -0.8515
C 3.7628 -0.0571 -0.8989
C -2.7601 1.9146 3.5460
C 1.3836 -1.3187 -1.5984
O -0.9221 0.2643 -1.6943
C 0.0308 0.6585 -1.0387
C -2.6909 0.5567 1.1175
H 4.7102 -1.9118 -1.4502
C 2.5570 0.6332 -0.7813
C -2.0601 1.7977 1.2331
H -1.6203 3.4352 2.5457
H -2.7874 2.4474 4.4860
H 0.6795 1.8298 0.4870
C 1.3707 -0.0043 -1.1257
H -2.6590 0.0369 0.1690
H -1.1262 3.4422 0.2303
H 1.0276 -3.3907 -3.3615
C -3.3823 0.6786 3.4256
H 0.4401 -1.7618 -1.8763
C 3.7842 -1.3640 -1.3516
C -1.3195 2.3838 0.0583
H -3.8357 -0.9573 2.1106
H 1.8187 -4.9116 -2.8908
H -3.8959 0.2457 4.2723
C -2.1018 2.4696 2.4519
O 2.7109 -3.2738 -2.1521
C -3.3466 0.0017 2.2089
C 2.5900 -1.9978 -1.7071
C 1.5186 -3.9273 -2.5486
H 4.6911 0.4345 -0.6451
N -0.0494 1.7231 -0.1959
H 0.8266 -4.0261 -1.7110

Structure: COc1cccc(C(=O)NCc2ccccc2)c1

29
C10H12N2O4S
C -1.0308 1.4414 -0.5639
H 0.3397 -3.2012 -1.2663
C -0.5365 0.5891 1.6354
S 2.0380 -3.5324 0.3639
C -0.1277 -0.8422 -0.4264
C -1.4533 2.8009 1.3771
H -1.9254 4.5695 -2.6864
H -1.8147 3.7320 1.7885
C 0.3566 -3.2131 -0.1796
N -0.1473 -1.9774 0.3281
H -0.1405 -0.1782 2.2878
O 0.2207 -0.8517 -1.5960
H -0.2072 -4.0649 0.1978
H 4.0267 -2.4913 -0.1705
H -1.0504 1.2626 -1.6297
O 2.3879 -4.8385 -0.1093
C -0.9743 1.7866 2.1929
C -1.9912 3.7761 -0.8313
H 2.6625 -1.3379 -0.2352
H -0.9196 3.1876 -2.4947
H -0.3783 -1.9256 1.3032
C -0.5769 0.4086 0.2542
H -0.9339 1.9262 3.2633
H 2.9059 -2.5091 -1.5674
C -1.4713 2.6365 -0.0081
N -1.6696 3.7577 -2.1538
O -2.6771 4.6520 -0.3402
C 3.0019 -2.3348 -0.5001
O 2.0863 -3.2285 1.7667

Structure: CS(=O)(=O)CNC(=O)c1cccc(C(N)=O)c1

25
C9H10BrNO3S
H 0.6703 -4.6295 1.1798
C 1.3412 -3.8865 0.7702
O -2.9930 0.1890 -0.9773
C -0.2837 0.0009 0.0791
H 1.4244 3.0505 1.7404
C -0.2491 2.3732 0.5828
C 0.9082 -0.1641 0.7790
C 1.5273 0.9440 1.3584
O 2.7864 -1.5719 1.1219
H -0.1893 -2.4757 0.6253
Br 1.6701 -4.4670 -1.0872
H -1.2053 1.0604 -2.9347
H -0.7893 -0.8218 -0.4083
C -0.8446 1.2691 -0.0154
H -2.7095 2.0045 -3.1381
C 0.9480 2.2028 1.2705
O -3.0344 2.6101 -0.3830
C 1.5918 -1.4865 0.9195
S -2.3516 1.4696 -0.9158
C -1.8059 1.8776 -2.5455
H -1.2401 2.8041 -2.5085
H 2.4623 0.7937 1.8785
N 0.7843 -2.5912 0.8410
H 2.3112 -3.8943 1.2491
H -0.7297 3.3391 0.5184

Structure: CS(=O)(=O)c1cccc(C(=O)NCBr)c1

32
C12H15NO3S
C 2.3331 2.4439 0.7362
O 4.2794 1.1592 2.5698
C 0.4324 2.1646 -0.7164
C -1.1189 0.2424 -0.5686
H 1.2105 1.3224 4.2449
O -1.9936 0.8244 -1.1903
C -1.9093 -2.5937 -2.0799
S 2.9335 0.7062 2.7586
O 2.6464 -0.6859 2.9478
H -1.3296 -1.9846 -4.1355
N -1.1692 -1.0798 -0.2741
H 3.2208 2.9778 1.0443
H -2.9796 -3.8085 -3.6033
H 1.8182 3.7957 -0.8459
H -1.1046 -3.3164 -2.0398
C 0.0893 0.9781 -0.0692
C 1.9694 1.2740 1.3938
H 2.3853 2.6516 3.9704
H -3.1103 -1.2841 -0.9004
H -0.3381 -1.5204 0.0772
H 0.6185 -0.3668 1.5484
H -0.1911 2.4980 -1.5334
C -3.0306 -2.8942 -3.0330
C 0.8597 0.5346 1.0024
C 1.5507 2.8888 -0.3233
H -4.0260 -2.5971 -2.7371
H 2.8286 1.2615 5.0028
C 2.2586 1.5854 4.1346
H -2.3766 -0.7803 -3.2487
C -2.0447 -1.8027 -3.3484
C -2.2404 -1.9260 -0.7743
H -2.4720 -2.6680 -0.0098

Structure: CS(=O)(=O)c1cccc(C(=O)NCC2CC2)c1

27
C10H11NO4S
C 0.3415 0.5611 2.0026
H -2.3051 -1.6435 -3.9660
H 1.3898 -1.8132 2.3197
H -0.1369 5.0941 2.5126
C -1.9149 -1.7730 -2.9586
H -2.5328 -1.2440 -2.2387
C 0.0727 -0.2783 -0.3833
O 0.4141 0.2680 3.1857
S -0.3004 -1.0548 -2.9695
H 0.8683 2.8864 3.2469
C 0.0179 2.8888 2.5581
C 1.2852 -2.6838 0.3487
O 0.5230 -1.8452 -3.8351
H 1.7617 -3.6093 0.6367
C 0.2627 -1.2943 -1.3127
C -0.0349 4.2152 1.8576
O 0.0304 4.3316 0.6583
C 1.0880 -1.6822 1.2906
H 1.0392 -3.2478 -1.7227
O -0.4521 0.3542 -3.1817
H -0.4065 0.6353 -0.7081
C 0.4970 -0.4719 0.9291
H 0.2077 2.1110 0.6312
N 0.1152 1.8318 1.5942
H -1.8337 -2.8280 -2.7128
H -0.8731 2.7847 3.1836
C 0.8761 -2.4932 -0.9663

Structure: CS(=O)(=O)c1cccc(C(=O)NCC=O)c1